Distorted molecules, calculated positions (Å), relaxed positions (Å), forces (eV/Å, ±0.009) and work on the way back, half of force times distance (eV). Atoms in the order of the SMILES, hydrogens last

**CC#Cc1ccc(SC)[nH]1**

atom,x (Å),y (Å),z (Å),x0 (Å),y0 (Å),z0 (Å),Fx (eV/Å),Fy (eV/Å),Fz (eV/Å),work (eV)
C1,-0.996,-3.623,2.829,-0.996,-3.623,2.829,0.000,-0.009,0.023,0.000
C2,-0.735,-2.539,1.888,-0.735,-2.539,1.888,-2.211,-9.304,8.254,0.000
C3,-0.542,-1.722,1.159,-0.525,-1.650,1.096,2.735,11.452,-10.127,0.755
C4,-0.277,-0.610,0.170,-0.277,-0.610,0.170,-0.429,-1.742,1.486,0.000
C5,-0.622,-0.471,-1.156,-0.622,-0.471,-1.156,-0.047,-0.221,0.235,0.000
C6,-0.115,0.775,-1.610,-0.115,0.775,-1.610,0.040,0.049,0.025,0.000
C7,0.531,1.364,-0.544,0.531,1.364,-0.544,-0.020,-0.007,-0.047,0.000
S8,1.377,2.881,-0.371,1.377,2.881,-0.371,0.009,0.019,-0.001,0.000
C9,1.196,3.494,-2.049,1.196,3.494,-2.049,-0.001,-0.006,0.014,0.000
N10,0.428,0.523,0.527,0.428,0.523,0.527,-0.086,-0.258,0.155,0.000
H11,-0.617,-4.568,2.444,-0.617,-4.568,2.444,-0.010,0.013,0.011,0.000
H12,-0.509,-3.426,3.782,-0.509,-3.426,3.782,-0.006,-0.013,0.001,0.000
H13,-2.064,-3.731,3.010,-2.064,-3.731,3.010,0.021,0.000,-0.003,0.000
H14,-1.179,-1.192,-1.727,-1.179,-1.192,-1.727,0.005,0.014,-0.008,0.000
H15,-0.211,1.186,-2.599,-0.211,1.186,-2.599,-0.002,-0.003,0.004,0.000
H16,1.677,2.821,-2.755,1.677,2.821,-2.755,-0.003,0.001,0.000,0.000
H17,1.690,4.461,-2.075,1.690,4.461,-2.075,0.001,-0.001,0.003,0.000
H18,0.145,3.617,-2.298,0.145,3.617,-2.298,0.002,0.001,-0.003,0.000
H19,0.807,0.690,1.441,0.807,0.690,1.441,0.002,0.017,-0.020,0.000

Sum of the work: 0.755 eV. Energy above the relaxed shape: 0.710 eV

**COc1ccc([C@H]2C=C2C(F)F)cc1**

atom,x (Å),y (Å),z (Å),x0 (Å),y0 (Å),z0 (Å),Fx (eV/Å),Fy (eV/Å),Fz (eV/Å),work (eV)
C1,-2.781,1.477,3.072,-2.781,1.477,3.072,0.018,-0.030,0.018,0.000
O2,-2.254,0.239,2.637,-2.254,0.239,2.637,-0.008,0.026,0.011,0.000
C3,-1.281,0.287,1.687,-1.281,0.287,1.687,0.012,-0.005,-0.013,0.000
C4,-0.796,1.455,1.111,-0.796,1.455,1.111,-0.025,0.006,0.034,0.000
C5,0.207,1.377,0.146,0.207,1.377,0.146,0.045,0.004,-0.037,0.000
C6,0.741,0.159,-0.256,0.741,0.159,-0.256,-0.115,0.036,-0.032,0.000
C7,1.811,0.122,-1.294,1.811,0.122,-1.294,-0.042,-0.120,0.010,0.000
C8,2.778,-1.034,-1.378,2.778,-1.034,-1.378,-0.035,0.050,0.390,0.000
C9,1.875,-0.990,-2.303,1.875,-0.990,-2.303,2.164,0.904,0.809,0.000
C10,1.395,-1.552,-3.498,1.190,-1.608,-3.452,-8.300,-2.042,1.660,0.946
F11,1.163,-0.742,-4.499,1.163,-0.742,-4.499,1.230,1.331,-1.756,0.000
F12,1.851,-2.718,-3.860,1.851,-2.718,-3.860,2.190,-1.094,-0.955,0.000
C13,0.238,-1.005,0.335,0.238,-1.005,0.335,0.011,-0.008,0.002,0.000
C14,-0.758,-0.947,1.292,-0.758,-0.947,1.292,0.001,0.008,0.014,0.000
H15,-3.263,2.011,2.253,-3.263,2.011,2.253,-0.009,0.013,-0.022,0.000
H16,-3.517,1.239,3.832,-3.517,1.239,3.832,-0.006,-0.005,-0.002,0.000
H17,-2.002,2.106,3.506,-2.002,2.106,3.506,0.001,0.002,-0.002,0.000
H18,-1.182,2.422,1.396,-1.182,2.422,1.396,0.006,-0.013,-0.003,0.000
H19,0.580,2.291,-0.299,0.580,2.291,-0.299,-0.010,-0.010,0.006,0.000
H20,2.157,1.104,-1.602,2.157,1.104,-1.602,0.026,-0.012,0.025,0.000
H21,3.590,-1.547,-0.899,3.590,-1.547,-0.899,0.016,0.035,-0.021,0.000
H22,0.161,-1.885,-3.222,0.161,-1.885,-3.222,2.825,0.917,-0.111,0.000
H23,0.635,-1.969,0.044,0.635,-1.969,0.044,-0.002,0.002,-0.014,0.000
H24,-1.147,-1.844,1.753,-1.147,-1.844,1.753,0.005,0.004,-0.010,0.000

Sum of the work: 0.946 eV. Energy above the relaxed shape: 1.113 eV